Enthalpies of isomers of C4H6OS, computed (gas phase, 298.15 K, ±0.007 eV)

isomer: enthalpy above the lowest of these (eV)
C1O[C@@H]1[C@H]1CS1: 0.000
C1O[C@@H]1[C@@H]1CS1: 0.043